## Conformers of CN(CC(=O)O)C(=O)CC1CCC1, calculated (isolated molecules, atoms numbered as in the SMILES, hydrogens last, from a machine-learned potential, ±0.4 kJ/mol)

| conformer | shape | energy above the lowest (kJ/mol) |
| --- | --- | --- |
| 1 | C1-N2-C3-C4 -91°; N2-C3-C4-O5 114°; C3-C4-O6-H19 0°; C1-N2-C7-O8 169°; N2-C7-C9-C10 86°; hydrogen bond O6-H···O8 1.75 Å | 0.00 |
| 2 | C1-N2-C3-C4 -78°; N2-C3-C4-O5 4°; C3-C4-O6-H19 180°; C1-N2-C7-O8 166°; N2-C7-C9-C10 -180° | 1.77 |
| 3 | C1-N2-C3-C4 79°; N2-C3-C4-O5 -6°; C3-C4-O6-H19 180°; C1-N2-C7-O8 -164°; N2-C7-C9-C10 174° | 1.79 |
| 4 | C1-N2-C3-C4 95°; N2-C3-C4-O5 -115°; C3-C4-O6-H19 -1°; C1-N2-C7-O8 -171°; N2-C7-C9-C10 73°; hydrogen bond O6-H···O8 1.75 Å | 1.90 |
| 5 | C1-N2-C3-C4 80°; N2-C3-C4-O5 -5°; C3-C4-O6-H19 180°; C1-N2-C7-O8 -165°; N2-C7-C9-C10 -85° | 2.05 |